## Computed deprotonation enthalpies of CSN1CCC(S)CC1=O (gas phase, 298.15 K, ±2 kJ/mol)

ion formed,atom,deprotonation enthalpy (kJ/mol)
CSN1CCC([S-])CC1=O,S,1425
CSN1CCC(S)[CH-]C1=O,C,1501